Deprotonation enthalpies (computed, gas phase, 298.15 K, ±2 kJ/mol):

O=C(Cc1cccs1)NC[SiH3]:

| ion formed | atom | deprotonation enthalpy (kJ/mol) |
| --- | --- | --- |
| O=C(Cc1cccs1)[N-]C[SiH3] | N | 1460.1 |
| O=C([CH-]c1cccs1)NC[SiH3] | C | 1487.6 |

O=C(O)CC(=O)NCCO:

| ion formed | atom | deprotonation enthalpy (kJ/mol) |
| --- | --- | --- |
| O=C([O-])CC(=O)NCCO | O | 1361.2 |
| O=C(O)CC(=O)[N-]CCO | N | 1388.7 |
| O=C(O)[CH-]C(=O)NCCO | C | 1398.3 |
| O=C(O)CC(=O)NCC[O-] | O | 1469.3 |